Calculated electron affinities of radicals (gas phase, 298.15 K, from a machine-learned potential, ±0.5 kcal/mol)

radical,anion,electron affinity (kcal/mol)
CC(C)c1cc(C([NH])=O)[nH]n1,CC(C)c1cc(C([NH-])=O)[nH]n1,77.3
CC(C)C1=N[N]C(C(N)=O)=C1,CC(C)c1cc(C(N)=O)[n-]n1,77.7
CC(C)c1cc([CH]C#N)[nH]n1,CC(C)c1cc([CH-]C#N)[nH]n1,47.8
CC(C)C1=N[N]C(CC#N)=C1,CC(C)c1cc(CC#N)[n-]n1,76.1
CC(C)C1=N[N]C(Cc2ccccc2)=C1,CC(C)c1cc(Cc2ccccc2)[n-]n1,66.0